Effects of one substituent (calculated, gas phase, 298.15 K, ±0.5 kcal/mol)

Bond dissociation enthalpy

substituent,molecule,product,bond dissociation enthalpy (kcal/mol)
cyano,N#CCNC(=O)OCF,N#CCN[C]=O + [O]CF,95.6
tert-butyl,CC(C)(C)CNC(=O)OCF,CC(C)(C)CN[C]=O + [O]CF,95.1
methoxycarbonyl,COC(=O)CNC(=O)OCF,COC(=O)CN[C]=O + [O]CF,95.1
ethynyl,C#CCNC(=O)OCF,C#CCN[C]=O + [O]CF,94.7
acetamido,CC(=O)NCNC(=O)OCF,CC(=O)NCN[C]=O + [O]CF,95.7

substituent,molecule,product,bond dissociation enthalpy (kcal/mol)
mercapto,C#Cc1cccc(S)c1,C#Cc1cc[c]c(S)c1 + [H],113.2
benzyl,C#Cc1cccc(Cc2ccccc2)c1,C#Cc1cc[c]c(Cc2ccccc2)c1 + [H],112.9
ethynyl,C#Cc1cccc(C#C)c1,C#Cc1[c]ccc(C#C)c1 + [H],114.3
hydroxymethyl,C#Cc1cccc(CO)c1,C#Cc1cc[c]c(CO)c1 + [H],113.5
dimethylamino,C#Cc1cccc(N(C)C)c1,C#Cc1cc[c]c(N(C)C)c1 + [H],111.4

Deprotonation enthalpy

substituent,molecule,product,deprotonation enthalpy (kcal/mol)
isopropyl,CC(C)c1c[nH]c2cc(F)ccc12,CC(C)c1c[n-]c2cc(F)ccc12,346.0
methylthio,CSc1c[nH]c2cc(F)ccc12,CSc1c[n-]c2cc(F)ccc12,339.4
ethynyl,C#Cc1c[nH]c2cc(F)ccc12,C#Cc1c[n-]c2cc(F)ccc12,337.6
methyl,Cc1c[nH]c2cc(F)ccc12,Cc1c[n-]c2cc(F)ccc12,347.3
benzyl,Fc1ccc2c(Cc3ccccc3)c[nH]c2c1,Fc1ccc2c(Cc3ccccc3)c[n-]c2c1,343.7